Calculated molecules in contact (gas phase, best geometry found, against the relaxed molecules far apart, ±0.004 eV)

| pair | interaction energy (eV) |
| --- | --- |
| CCC(C)(C)N with c1ccccc1 | -0.177 |
| CO[C@@H]1CO1 with Nc1ccccc1 | -0.253 |
| CN(C)C with Nc1ccccc1 | -0.282 |
| N with CS(C)=O | -0.286 |
| CC#N with OC=O | -0.362 |
| C=C[C@@H](O)Br with NC=O | -0.573 |